Calculated conformers (gas phase, atoms numbered as in the SMILES, hydrogens last, ±0.1 kcal/mol):

C[Si](C)(C)[C@H]1CC[C@@H](S(C)(=O)=O)CC1:

conformer,shape,relative energy (kcal/mol)
1,C1-Si2-C5-C6 59°; C7-C8-S9-C10 -171°; Si2 on C5 equatorial; S9 on C8 axial,0.00
2,C1-Si2-C5-C6 178°; C7-C8-S9-C10 77°; Si2 on C5 equatorial; S9 on C8 axial,2.18
3,C1-Si2-C5-C6 -70°; C7-C8-S9-C10 -179°,3.26
4,C1-Si2-C5-C6 -55°; C7-C8-S9-C10 -58°,3.52
5,C1-Si2-C5-C6 -54°; C7-C8-S9-C10 -169°,3.57

C[Si](C)(C)[C@H]1CC[C@H](S(C)(=O)=O)CC1:

conformer,shape,relative energy (kcal/mol)
1,C1-Si2-C5-C6 -62°; C7-C8-S9-C10 175°; Si2 on C5 equatorial; S9 on C8 equatorial,0.00
2,C1-Si2-C5-C6 57°; C7-C8-S9-C10 -64°; Si2 on C5 equatorial; S9 on C8 equatorial,0.14
3,C1-Si2-C5-C6 -56°; C7-C8-S9-C10 178°,5.26
4,C1-Si2-C5-C6 62°; C7-C8-S9-C10 68°,6.01
5,C1-Si2-C5-C6 64°; C7-C8-S9-C10 -59°,6.17

C[Si](C)(C)[C@H]1CC[C@H](c2ccc(Cl)cc2)CC1:

conformer,shape,relative energy (kcal/mol)
1,C1-Si2-C5-C6 58°; C7-C8-C9-C10 118°; Si2 on C5 equatorial; C9 on C8 equatorial,0.00
2,C1-Si2-C5-C6 -73°; C7-C8-C9-C10 -64°,6.90